Computed forces (±0.009 eV/Å), one bond to hydrogen stretched or pressed. Atoms in the order of the SMILES, hydrogens last

molecule	bond	relaxed length (Å)	length (Å)	force on H, away from its neighbour (eV/Å)	energy above the relaxed shape (eV)
CO/C(Cc1ccc(N)cc1)=N\CC(C)=O	C11–H27	1.084	1.409	-4.767	1.043
CS[C@H]1CCN([N+](=O)[O-])C(=O)C1	C5–H19	1.089	1.198	-2.626	0.159
[SiH3]c1ccc(CCl)cc1	Si1–H10	1.476	1.919	-3.215	0.981
CC(=O)CCC[C@H](Br)OC(C)=O	C6–H21	1.089	1.307	-4.017	0.536
C=C(C)/C=C\C(=C)Br	C1–H10	1.082	1.407	-4.760	1.044
N#CN([SiH3])C(=O)O	O7–H11	0.965	0.887	5.111	0.180
CO[C@H]1C=C(C(F)(F)F)C1	C1–H12	1.094	1.007	3.614	0.145